## Calculated bonds broken and formed (isolated molecules, 298.15 K, bond dissociation enthalpies in kJ/mol, machine-learned potential, ±2 kJ/mol)

O=CC=CC(O)CCl + CCl (chloromethane) -> CC(O)C=CC=O + ClCCl (dichloromethane): ΔH 14.6 kJ/mol
  broken: C-C in O=CC=CC(O)CCl 244.5, C-Cl in CCl (chloromethane) 349.7
  formed: C-C in CC(O)C=CC=O 249.8, C-Cl in ClCCl (dichloromethane) 329.8